**Computed tautomers (isolated molecules, 298.15 K, machine-learned potential, ±0.02 eV)**

tautomer A: tautomer B, ΔH (A to B) (eV), ΔG (A to B) (eV)
- CN(C)CC(=O)C(=O)Cc1ccc(Cl)cc1: CN(C)CC(=O)C(O)=Cc1ccc(Cl)cc1, -0.094, -0.064
- CN(C)CC(=O)C(=O)Cc1ccc(Cl)cc1: CN(C)C=C(O)C(O)=Cc1ccc(Cl)cc1, 0.293, 0.320
- CN(C)CC(=O)C(=O)Cc1ccc(Cl)cc1: CN(C)C=C(O)C(=O)Cc1ccc(Cl)cc1, -0.182, -0.184
- COC(=O)CC(=O)C(=O)CCC#N: COC(O)=CC(=O)C(O)=CCC#N, 0.403, 0.442
- COC(=O)CC(=O)C(=O)CCC#N: COC(=O)C=C(O)C(O)C=CC#N, 0.481, 0.516
- COC(=O)CC(=O)C(=O)CCC#N: COC(O)=CC(O)=C(O)C=CC#N, 1.451, 1.464
- COC(=O)CC(=O)C(=O)CCC#N: COC(O)=CC(=O)C(=O)CCC#N, 0.228, 0.267
- COCCC(=O)C(=O)CF: COCC=C(O)C(=O)CF, 0.153, 0.162
- COCCC(=O)C(=O)CF: COCCC(=O)C(O)=CF, 0.097, 0.123
- COCCC(=O)C(=O)CF: COCC=C(O)C(O)=CF, 0.622, 0.669
- COCCC(=O)C(C)=O: C=C(O)C(O)=CCOC, 0.685, 0.720
- COCCC(=O)C(C)=O: C=C(O)C(=O)CCOC, 0.193, 0.226
- COCCC(=O)C(C)=O: COCC=C(O)C(C)=O, 0.116, 0.126
- COc1ccc(CC(=O)C(C)=O)cc1: C=C(O)C(=O)Cc1ccc(OC)cc1, 0.223, 0.273
- COc1ccc(CC(=O)C(C)=O)cc1: COc1ccc(C=C(O)C(C)=O)cc1, -0.093, -0.053
- COc1ccc(CC(=O)C(C)=O)cc1: C=C(O)C(O)=Cc1ccc(OC)cc1, 0.664, 0.705
- CP(C)CC(=O)C(=O)COC(F)(F)F: CP(C)C=C(O)C(O)=COC(F)(F)F, 0.457, 0.437
- CP(C)CC(=O)C(=O)COC(F)(F)F: CP(C)CC(=O)C(O)=COC(F)(F)F, 0.162, 0.146
- CP(C)CC(=O)C(=O)COC(F)(F)F: CP(C)C=C(O)C(=O)COC(F)(F)F, 0.188, 0.178